**Calculated enthalpies of isomers (gas phase, 298.15 K)**

**C5H5N7O (±0.6 kcal/mol)**

isomer,relative enthalpy (kcal/mol)
O=C(Cn1cnnn1)c1nnc[nH]1,32.0
O=C(Nc1ncn[nH]1)c1cnn[nH]1,0.0
O=C(Nc1cc[nH]n1)c1nn[nH]n1,15.8
O=C(Cn1nccn1)n1ncnn1,42.8
c1ncc(OCc2nnn[nH]2)nn1,48.6

**C4H8NO7P (±0.6 kcal/mol)**

isomer,relative enthalpy (kcal/mol)
O=[N+]([O-])[C@H]1CO[C@@H](OP(=O)(O)O)C1,88.8
O=C(O)CNC(=O)COP(=O)(O)O,0.0

**C8H15NO2 (±0.2 kcal/mol)**

isomer,relative enthalpy (kcal/mol)
CC/N=C(/CCC(C)=O)OC,2.0
CC/N=C(\CCC(C)=O)OC,0.0

**C11H12OS (±0.6 kcal/mol)**

isomer,relative enthalpy (kcal/mol)
O=C(/C=C/Cc1ccccc1)CS,4.6
O=C(CC1CC1)c1cccc(S)c1,10.4
CO[C@@H]1C=C[C@H](c2cccs2)C=C1,27.8
O=C=C(Cc1cccs1)C1CCC1,33.3
C=Cc1cc(SC)cc(C(C)=O)c1,0.0

**C10H10O4 (±0.2 kcal/mol)**

isomer,relative enthalpy (kcal/mol)
C=C[C@H](O/C=C\C(=O)O)c1ccco1,3.5
C=C[C@H](O/C=C/C(=O)O)c1ccco1,0.0

**C17H19ClO3 (±0.9 kcal/mol)**

isomer,relative enthalpy (kcal/mol)
C#Cc1ccc(OC)c(Cl)c1C(O)(O)[C@H]1CC[C@@H](C=C)C1,54.1
CO[C@](C)(Oc1c(Cl)ccc2c(C)ccc(C)c12)C(C)=O,0.0

**C5H5F3O2 (±0.2 kcal/mol)**

isomer,relative enthalpy (kcal/mol)
O=C(/C=C/O)CC(F)(F)F,7.8
O=C(/C=C\O)CC(F)(F)F,0.0

**C6H7ClN2 (±0.4 kcal/mol)**

isomer,relative enthalpy (kcal/mol)
C=CCc1cc(Cl)n[nH]1,27.7
Clc1cc(C2CC2)n[nH]1,34.5
NCc1cncc(Cl)c1,7.6
NCc1ccncc1Cl,6.7
Clc1cc(C2CC2)[nH]n1,33.8
Cc1nccc(CCl)n1,0.0